# Bonds broken and formed, calculated (isolated molecules, 298.15 K, bond dissociation enthalpies in kJ/mol, ±3 kJ/mol)

CC(=O)Oc1cc2ccc(C=O)cc2o1 + O -> CO + O=COc1cc2ccc(C=O)cc2o1
Broken: C-C in CC(=O)Oc1cc2ccc(C=O)cc2o1 403, O-H in O 496
Formed: C-O in CO 384, C-H in O=COc1cc2ccc(C=O)cc2o1 419
ΔH = 899 - 803 = 96 kJ/mol